**Calculated heats of reaction (isolated molecules, 298.15 K, ±2 to 4 kJ/mol)**

reaction	type	reaction enthalpy (kJ/mol)	ΔG (kJ/mol)
C#Cn1cnc(NO)c1 + hydrogen ([H][H]) -> C=Cn1cnc(NO)c1	hydrogenation of the C#C bond to C=C	-210.9	-173.4
C#Cn1cnc(NO)c1 + chlorine (ClCl) -> C#Cn1cc(NO)nc1Cl + hydrogen chloride (Cl)	chlorination of the aromatic ring	-109.9	-107.7
C#Cn1cnc(NO)c1 + chlorine (ClCl) -> C#Cn1cnc(NO)c1Cl + hydrogen chloride (Cl)	chlorination of the aromatic ring	-99.5	-98.7
C#Cn1cnc(NO)c1 + nitric acid (O[N+](=O)[O-]) -> C#Cn1cnc(NO)c1[N+](=O)[O-] + water (O)	nitration of the aromatic ring with nitric acid	-102.4	-96.2
C#Cn1cncc1CN + chlorine (ClCl) -> C#Cn1cncc1C(N)Cl + hydrogen chloride (Cl)	chlorination of a saturated carbon	-133.2	-130.2
C#Cn1cncc1CN + nitric acid (O[N+](=O)[O-]) -> C#Cn1cnc([N+](=O)[O-])c1CN + water (O)	nitration of the aromatic ring with nitric acid	-115.1	-108.6
C#Cn1cncc1CN + chlorine (ClCl) -> C#Cn1c(CN)cnc1Cl + hydrogen chloride (Cl)	chlorination of the aromatic ring	-111.4	-109.3
C#Cn1cncc1CN + methane (C) -> C#Cn1cncc1C + methylamine (CN)	exchange of groups with methane	16.5	7.5
C#Cn1cncn1 + nitric acid (O[N+](=O)[O-]) -> C#Cn1cnc([N+](=O)[O-])n1 + water (O)	nitration of the aromatic ring with nitric acid	-83.6	-78.6
C#Cn1cncn1 + hydrogen ([H][H]) -> C=Cn1cncn1	hydrogenation of the C#C bond to C=C	-222.3	-184.4
C#Cn1cncn1 + chlorine (ClCl) -> C#Cn1cnc(Cl)n1 + hydrogen chloride (Cl)	chlorination of the aromatic ring	-109.0	-107.0
C#Cn1cncn1 + nitric acid (O[N+](=O)[O-]) -> C#Cn1ncnc1[N+](=O)[O-] + water (O)	nitration of the aromatic ring with nitric acid	-69.8	-64.3
C#Cn1cnnc1N=Cn1nccn1 + chlorine (ClCl) -> C#Cn1c(Cl)nnc1N=Cn1nccn1 + hydrogen chloride (Cl)	chlorination of the aromatic ring	-106.0	-103.6
C#Cn1cnnc1N=Cn1nccn1 + hydrogen ([H][H]) -> C#Cn1cnnc1NCn1nccn1	hydrogenation of the C=N bond	-102.7	-65.7
C#Cn1cnnc1N=Cn1nccn1 + chlorine (ClCl) -> C#Cn1cnnc1N=Cn1ncc(Cl)n1 + hydrogen chloride (Cl)	chlorination of the aromatic ring	-107.7	-104.8
C#Cn1cnnc1N=Cn1nccn1 + nitric acid (O[N+](=O)[O-]) -> C#Cn1cnnc1N=Cn1ncc([N+](=O)[O-])n1 + water (O)	nitration of the aromatic ring with nitric acid	-89.9	-83.2
C#Cn1cnnn1 + nitric acid (O[N+](=O)[O-]) -> C#Cn1nnnc1[N+](=O)[O-] + water (O)	nitration of the aromatic ring with nitric acid	-55.1	-49.9
C#Cn1cnnn1 + chlorine (ClCl) -> C#Cn1nnnc1Cl + hydrogen chloride (Cl)	chlorination of the aromatic ring	-99.4	-97.5
C#Cn1cnnn1 + hydrogen ([H][H]) -> C=Cn1cnnn1	hydrogenation of the C#C bond to C=C	-223.1	-186.0
C#Cn1nc([Si](C)(C)CC=C)c(SC)c1C#N + hydrogen ([H][H]) -> C#Cn1nc([Si](C)(C)CCC)c(SC)c1C#N	hydrogenation of the C=C bond	-120.8	-84.6
C#Cn1nc([Si](C)(C)CC=C)c(SC)c1C#N + hydrogen chloride (Cl) -> C#Cn1nc([Si](C)(C)CC(C)Cl)c(SC)c1C#N	addition of hydrogen chloride to the C=C bond	-69.0	-21.0
C#Cn1nc([Si](C)(C)CC=C)c(SC)c1C#N + chlorine (ClCl) -> C#Cn1nc([Si](C)(C)CC=C)c(SCCl)c1C#N + hydrogen chloride (Cl)	chlorination of a saturated carbon	-112.2	-106.8
C#Cn1nc([Si](C)(C)CC=C)c(SC)c1C#N + methane (C) -> C#Cn1nc([Si](C)(C)C)c(SC)c1C#N + propene (C=CC)	exchange of groups with methane	7.3	-2.9
C#Cn1ncc(O)n1 + hydrogen ([H][H]) -> C=Cn1ncc(O)n1	hydrogenation of the C#C bond to C=C	-232.3	-194.2
C#Cn1ncc(O)n1 + chlorine (ClCl) -> C#Cn1nc(O)c(Cl)n1 + hydrogen chloride (Cl)	chlorination of the aromatic ring	-103.2	-101.6
C#Cn1ncc(O)n1 + nitric acid (O[N+](=O)[O-]) -> C#Cn1nc(O)c([N+](=O)[O-])n1 + water (O)	nitration of the aromatic ring with nitric acid	-99.4	-92.0
C#Cn1nccn1 + chlorine (ClCl) -> C#Cn1ncc(Cl)n1 + hydrogen chloride (Cl)	chlorination of the aromatic ring	-106.0	-106.0
C#Cn1nccn1 + hydrogen ([H][H]) -> C=Cn1nccn1	hydrogenation of the C#C bond to C=C	-232.2	-196.1
C#Cn1nccn1 + nitric acid (O[N+](=O)[O-]) -> C#Cn1ncc([N+](=O)[O-])n1 + water (O)	nitration of the aromatic ring with nitric acid	-90.4	-87.3
C#Cn1ncnc1SCC1(C(=O)OC)CCCC1 + hydrogen ([H][H]) -> C=Cn1ncnc1SCC1(C(=O)OC)CCCC1	hydrogenation of the C#C bond to C=C	-218.5	-180.8
C#Cn1ncnc1SCC1(C(=O)OC)CCCC1 + water (O) -> C#Cn1ncnc1SCC1(C(=O)O)CCCC1 + methanol (CO)	hydrolysis of the C(=O)-O bond	29.8	28.0
C#Cn1ncnc1SCC1(C(=O)OC)CCCC1 + chlorine (ClCl) -> C#Cn1ncnc1SC(Cl)C1(C(=O)OC)CCCC1 + hydrogen chloride (Cl)	chlorination of a saturated carbon	-108.9	-105.5
C#Cn1ncnc1SCC1(C(=O)OC)CCCC1 + methane (C) -> C#Cn1ncnc1SC + COC(=O)C1(C)CCCC1	exchange of groups with methane	19.3	3.4
C#Cn1ncnn1 + hydrogen ([H][H]) -> C=Cn1ncnn1	hydrogenation of the C#C bond to C=C	-236.4	-198.5
C#Cn1ncnn1 + chlorine (ClCl) -> C#Cn1nnc(Cl)n1 + hydrogen chloride (Cl)	chlorination of the aromatic ring	-101.9	-100.0
C#Cn1ncnn1 + nitric acid (O[N+](=O)[O-]) -> C#Cn1nnc([N+](=O)[O-])n1 + water (O)	nitration of the aromatic ring with nitric acid	-68.8	-64.2
C#Cn1nnc(O)c1N + hydrogen ([H][H]) -> C=Cn1nnc(O)c1N	hydrogenation of the C#C bond to C=C	-218.7	-181.9
C#Cn1nnc2c1SC2 + hydrogen peroxide (OO) -> C#Cn1nnc2c1S(=O)C2 + water (O)	oxidation of the sulfur atom with hydrogen peroxide	-215.7	-210.3
C#Cn1nnc2c1SC2 + hydrogen ([H][H]) -> C=Cn1nnc2c1SC2	hydrogenation of the C#C bond to C=C	-225.7	-188.3
C#Cn1nnc2c1SC2 + chlorine (ClCl) -> C#Cn1nnc2c1SC2Cl + hydrogen chloride (Cl)	chlorination of a saturated carbon	-105.2	-103.5